# Acidities (calculated, gas phase, 298.15 K, machine-learned potential, ±0.02 eV)

## C1CC2CNCC2S1

ion formed: atom; deprotonation enthalpy (eV)
- C1CC2C[N-]CC2S1: N; 16.686

## C1CC2CNCNC2C1

- C1CC2CNC[N-]C2C1: N; 16.651
- C1CC2C[N-]CNC2C1: N; 16.713

## C1CC2CNCNC2N1

- C1[N-]C2NCCC2CN1: N; 16.499
- C1CC2C[N-]CNC2N1: N; 16.724
- C1CC2CNCNC2[N-]1: N; 16.761